# Deprotonation enthalpies, calculated (isolated molecules, 298.15 K, ±2 kJ/mol)

## C#CCCC(=O)SC

| ion formed | atom | deprotonation enthalpy (kJ/mol) |
| --- | --- | --- |
| C#CC[CH-]C(=O)SC | C | 1496.6 |
| [C-]#CCCC(=O)SC | C | 1574.0 |

## C#CCCC(=O)SCC(N)=O

| ion formed | atom | deprotonation enthalpy (kJ/mol) |
| --- | --- | --- |
| C#CC[CH-]C(=O)SCC(N)=O | C | 1439.4 |
| C#CCCC(=O)SCC([NH-])=O | N | 1472.8 |
| C#CCCC(=O)S[CH-]C(N)=O | C | 1497.8 |
| [C-]#CCCC(=O)SCC(N)=O | C | 1510.7 |

## C#CCCSC(=O)Cc1ccc(OC)cc1

| ion formed | atom | deprotonation enthalpy (kJ/mol) |
| --- | --- | --- |
| C#CCCSC(=O)[CH-]c1ccc(OC)cc1 | C | 1437.6 |
| [C-]#CCCSC(=O)Cc1ccc(OC)cc1 | C | 1557.3 |

## C#CCCSC(C)=O

| ion formed | atom | deprotonation enthalpy (kJ/mol) |
| --- | --- | --- |
| C#CCCSC([CH2-])=O | C | 1497.0 |
| [C-]#CCCSC(C)=O | C | 1575.9 |